# Isomers of C10H17NO (calculated, gas phase, 298.15 K, ±0.9 kJ/mol)

| isomer | enthalpy above the lowest of these (kJ/mol) |
| --- | --- |
| C=C(C)C/N=C(\CC(=C)C)OC | 0.0 |
| C=C(C)C/N=C(/CC(=C)C)OC | 19.3 |